Reaction enthalpies from bond strengths (computed, gas phase, 298.15 K, bond dissociation enthalpies in kcal/mol, ±0.5 kcal/mol):

C#CC1OCOO1 + C -> CC#CC1OCOO1 + [H][H]
Broken: C-H in C#CC1OCOO1 133.3, C-H in C 104.7
Formed: C-C in CC#CC1OCOO1 126.9, H-H in [H][H] 104.1
ΔH = 238.0 - 231.0 = 7.0 kcal/mol

C#Cc1cncc(F)c1 + [H][H] -> C#Cc1cccnc1 + F
Broken: C-F in C#Cc1cncc(F)c1 125.1, H-H in [H][H] 104.1
Formed: C-H in C#Cc1cccnc1 113.3, F-H in F 136.3
ΔH = 229.2 - 249.6 = -20.4 kcal/mol

C=CC1CC([N+](=O)[O-])CCC1=O + N -> N[N+](=O)[O-] + C=CC1CCCCC1=O
Broken: N-C in C=CC1CC([N+](=O)[O-])CCC1=O 60.9, N-H in N 107.2
Formed: N-N in N[N+](=O)[O-] 51.5, C-H in C=CC1CCCCC1=O 99.3
ΔH = 168.1 - 150.8 = 17.3 kcal/mol

COC(=O)C(N)C(=O)NCCO + CCl -> CNC(=O)C(N)C(=O)OC + OCCCl
Broken: N-C in COC(=O)C(N)C(=O)NCCO 101.7, C-Cl in CCl 83.6
Formed: N-C in CNC(=O)C(N)C(=O)OC 98.1, C-Cl in OCCCl 86.0
ΔH = 185.3 - 184.1 = 1.2 kcal/mol